# Calculated reaction energies (isolated molecules, 298.15 K, ±0.6 to 1.3 kcal/mol)

reaction: type; ΔH (kcal/mol); Gibbs energy of reaction (kcal/mol)
CCC(CCc1nnn(C(=O)n2ccnc2)n1)n1cnnn1 + hydroxylamine, NO -> CCC(CCc1nnn(C(=NO)n2ccnc2)n1)n1cnnn1 + water, O: oxime formation; 1.6; 2.2
CCC(CCc1nnn(C(=O)n2ccnc2)n1)n1cnnn1 + hydrogen cyanide, C#N -> CCC(CCc1nnn(C(O)(C#N)n2ccnc2)n1)n1cnnn1: addition of hydrogen cyanide to the carbonyl group; -0.8; 11.1
CCC(CCc1nnn(C(=O)n2ccnc2)n1)n1cnnn1 + chlorine, ClCl -> CCC(CCc1nnn(C(=O)n2ccnc2)n1)n1nnnc1Cl + hydrogen chloride, Cl: chlorination of the aromatic ring; -25.5; -24.6
CCC(CCc1nnn(C(=O)n2ccnc2)n1)n1cnnn1 + chlorine, ClCl -> CCC(CCc1nnn(C(=O)n2cncc2Cl)n1)n1cnnn1 + hydrogen chloride, Cl: chlorination of the aromatic ring; -19.3; -19.3
CCC(CO)ON(c1nncc2c1CNCS2)C(O)OC(F)(F)F + chlorine, ClCl -> CCC(CO)ON(c1nncc2c1CNC(Cl)S2)C(O)OC(F)(F)F + hydrogen chloride, Cl: chlorination of a saturated carbon; -27.5; -27.0
CCC(CO)ON(c1nncc2c1CNCS2)C(O)OC(F)(F)F + methane, C -> ethane, CC + CC(CO)ON(c1nncc2c1CNCS2)C(O)OC(F)(F)F: exchange of groups with methane; 1.4; 0.1
CCC(CO)ON(c1nncc2c1CNCS2)C(O)OC(F)(F)F -> C=C(CC)ON(c1nncc2c1CNCS2)C(O)OC(F)(F)F + water, O: loss of water; 5.6; -5.3
CCC(CO)ON(c1nncc2c1CNCS2)C(O)OC(F)(F)F + nitric acid, O[N+](=O)[O-] -> CCC(CO)ON(c1nnc([N+](=O)[O-])c2c1CNCS2)C(O)OC(F)(F)F + water, O: nitration of the aromatic ring with nitric acid; -20.4; -18.9
CCC(CO)c1cc(C(C)c2ccccc2)ccc1[Si](C)(C)C + chlorine, ClCl -> CCC(CO)c1c([Si](C)(C)C)ccc(C(C)c2ccccc2)c1Cl + hydrogen chloride, Cl: chlorination of the aromatic ring; -25.3; -24.5
CCC(CO)c1cc(C(C)c2ccccc2)ccc1[Si](C)(C)C + chlorine, ClCl -> CCC(c1cc(C(C)c2ccccc2)ccc1[Si](C)(C)C)C(O)Cl + hydrogen chloride, Cl: chlorination of a saturated carbon; -33.6; -32.4
CCC(CO)c1cc(C(C)c2ccccc2)ccc1[Si](C)(C)C -> C=C(CC)c1cc(C(C)c2ccccc2)ccc1[Si](C)(C)C + water, O: loss of water; 7.2; -4.2
CCC(CO)c1cc(C(C)c2ccccc2)ccc1[Si](C)(C)C + methane, C -> ethane, CC + CC(CO)c1cc(C(C)c2ccccc2)ccc1[Si](C)(C)C: exchange of groups with methane; 3.3; 1.8
CCC(CO)c1cc(NCC2CC(CO)CS2)cc(N(C)C)c1 -> C=C1CSC(CNc2cc(C(CC)CO)cc(N(C)C)c2)C1 + water, O: loss of water; 10.3; -2.4
CCC(CO)c1cc(NCC2CC(CO)CS2)cc(N(C)C)c1 + chlorine, ClCl -> CCC(CO)c1cc(NCC2CC(Cl)(CO)CS2)cc(N(C)C)c1 + hydrogen chloride, Cl: chlorination of a saturated carbon; -32.3; -30.9
CCC(CO)c1cc(NCC2CC(CO)CS2)cc(N(C)C)c1 -> C=C(CC)c1cc(NCC2CC(CO)CS2)cc(N(C)C)c1 + water, O: loss of water; 9.6; -2.4
CCC(CO)c1cc(NCC2CC(CO)CS2)cc(N(C)C)c1 + nitric acid, O[N+](=O)[O-] -> CCC(CO)c1cc(N(C)C)cc(NCC2CC(CO)CS2)c1[N+](=O)[O-] + water, O: nitration of the aromatic ring with nitric acid; -27.0; -26.2
CCC(CO)c1ccncc1 + nitric acid, O[N+](=O)[O-] -> CCC(CO)c1ccncc1[N+](=O)[O-] + water, O: nitration of the aromatic ring with nitric acid; -25.7; -24.0
CCC(CO)c1ccncc1 -> CCC(C=O)c1ccncc1 + hydrogen, [H][H]: loss of hydrogen from the alcohol; 18.1; 9.1
CCC(CO)c1ccncc1 + chlorine, ClCl -> CCC(CO)c1ccncc1Cl + hydrogen chloride, Cl: chlorination of the aromatic ring; -27.9; -27.2
CCC(CO)c1ccncc1 + chlorine, ClCl -> CC(Cl)C(CO)c1ccncc1 + hydrogen chloride, Cl: chlorination of a saturated carbon; -30.9; -29.7
CCC(Cc1ncc(C)c2scnc12)c1cccc(N)c1 + nitric acid, O[N+](=O)[O-] -> CCC(Cc1ncc(C)c2sc([N+](=O)[O-])nc12)c1cccc(N)c1 + water, O: nitration of the aromatic ring with nitric acid; -24.2; -22.4
CCC(Cc1ncc(C)c2scnc12)c1cccc(N)c1 + chlorine, ClCl -> Cc1cnc(CC(CCCl)c2cccc(N)c2)c2ncsc12 + hydrogen chloride, Cl: chlorination of a saturated carbon; -28.1; -27.3
CCC(Cc1ncc(C)c2scnc12)c1cccc(N)c1 + chlorine, ClCl -> CCC(Cc1ncc(C)c2scnc12)c1cc(N)ccc1Cl + hydrogen chloride, Cl: chlorination of the aromatic ring; -29.0; -28.2
CCC(Cc1ncc(C)c2scnc12)c1cccc(N)c1 + nitric acid, O[N+](=O)[O-] -> CCC(Cc1ncc(C)c2scnc12)c1cc(N)ccc1[N+](=O)[O-] + water, O: nitration of the aromatic ring with nitric acid; -29.8; -27.9
CCC(N)(Nc1cnc(S(N)(=O)=O)cn1)c1nc(C(C)(C)C)ns1 + nitric acid, O[N+](=O)[O-] -> CCC(N)(Nc1ncc(S(N)(=O)=O)nc1[N+](=O)[O-])c1nc(C(C)(C)C)ns1 + water, O: nitration of the aromatic ring with nitric acid; -27.8; -26.1
CCC(N)(Nc1cnc(S(N)(=O)=O)cn1)c1nc(C(C)(C)C)ns1 + methane, C -> ethane, CC + CC(C)(C)c1nsc(C(C)(N)Nc2cnc(S(N)(=O)=O)cn2)n1: exchange of groups with methane; 1.5; 0.2
CCC(N)(Nc1cnc(S(N)(=O)=O)cn1)c1nc(C(C)(C)C)ns1 + chlorine, ClCl -> CCC(N)(Nc1ncc(S(N)(=O)=O)nc1Cl)c1nc(C(C)(C)C)ns1 + hydrogen chloride, Cl: chlorination of the aromatic ring; -30.6; -29.5
CCC(N)(Nc1cnc(S(N)(=O)=O)cn1)c1nc(C(C)(C)C)ns1 + chlorine, ClCl -> CCC(N)(Nc1cnc(S(N)(=O)=O)c(Cl)n1)c1nc(C(C)(C)C)ns1 + hydrogen chloride, Cl: chlorination of the aromatic ring; -28.7; -27.6
CCC(N)c1cc(N)c([N+](=O)[O-])c(F)c1C + 3 hydrogen, [H][H] -> CCC(N)c1cc(N)c(N)c(F)c1C + 2 water, O: reduction of the nitro group with hydrogen; -113.7; -110.6
CCC(N)c1cc(N)c([N+](=O)[O-])c(F)c1C + chlorine, ClCl -> CCC(N)c1cc(N)c([N+](=O)[O-])c(F)c1CCl + hydrogen chloride, Cl: chlorination of a saturated carbon; -27.4; -26.6
CCC(N)c1cc(N)c([N+](=O)[O-])c(F)c1C + chlorine, ClCl -> CCC(N)c1c(C)c(F)c([N+](=O)[O-])c(N)c1Cl + hydrogen chloride, Cl: chlorination of the aromatic ring; -25.4; -24.4
CCC(N)c1cc(N)c([N+](=O)[O-])c(F)c1C + chlorine, ClCl -> Cc1c(C(N)C(C)Cl)cc(N)c([N+](=O)[O-])c1F + hydrogen chloride, Cl: chlorination of a saturated carbon; -31.8; -30.8
CCC(N)c1cc[nH]n1 + chlorine, ClCl -> CCC(N)c1n[nH]cc1Cl + hydrogen chloride, Cl: chlorination of the aromatic ring; -26.1; -25.6
CCC(N)c1cc[nH]n1 + chlorine, ClCl -> NC(CCCl)c1cc[nH]n1 + hydrogen chloride, Cl: chlorination of a saturated carbon; -29.4; -28.8
CCC(N)c1cc[nH]n1 + chlorine, ClCl -> CCC(N)(Cl)c1cc[nH]n1 + hydrogen chloride, Cl: chlorination of a saturated carbon; -33.9; -32.8
CCC(N)c1cc[nH]n1 + methane, C -> propane, CCC + NCc1cc[nH]n1: exchange of groups with methane; 6.3; 4.3